Calculated geometry of COc1ccc([C@H]2O[C@@H]2c2ccc(N)cc2)cc1, C15H15NO2 (gas phase, Å, at the energy minimum)

33
C15H15NO2
C -1.194 -1.454 6.052
O -0.991 -0.199 5.434
C -0.539 -0.210 4.152
C -0.302 1.042 3.582
C 0.170 1.131 2.284
C 0.405 -0.018 1.526
C 0.882 0.102 0.130
O 1.444 -1.067 -0.469
C 0.209 -0.571 -0.997
C 0.233 -0.026 -2.372
C 1.418 0.432 -2.946
C 1.425 0.972 -4.222
C 0.243 1.067 -4.961
N 0.240 1.668 -6.222
C -0.943 0.602 -4.392
C -0.942 0.059 -3.114
C 0.170 -1.259 2.104
C -0.299 -1.365 3.412
H -1.955 -2.035 5.529
H -1.532 -1.239 7.060
H -0.266 -2.026 6.093
H -0.484 1.925 4.176
H 0.362 2.106 1.854
H 1.413 1.019 -0.110
H -0.653 -1.182 -0.742
H 2.342 0.342 -2.391
H 2.353 1.324 -4.655
H 1.123 1.621 -6.703
H -0.515 1.373 -6.818
H -1.866 0.665 -4.953
H -1.870 -0.304 -2.690
H 0.377 -2.153 1.532
H -0.462 -2.343 3.837

Rotational constants (GHz): 1.674, 0.137, 0.136